Calculated tautomeric equilibria (gas phase, 298.15 K, machine-learned potential, ±1.5 kJ/mol)

tautomer A: tautomer B; ΔH (A to B) (kJ/mol); ΔG (A to B) (kJ/mol); B at equilibrium (%)
COC(C)CCC=O: COC(C)CC=CO; 39.6; 38.8; <1